Calculated positions (Å), displacements from the relaxed shape (Å), forces (kJ/mol/Å, ±0.9) and work on the way back, half of force times distance (kJ/mol), a distorted molecule. Atoms in the order of the SMILES, hydrogens last

Cc1ccc(/C=C/C[S@@](C)=O)cc1

{"atoms": ["C", "C", "C", "C", "C", "C", "C", "C", "S", "C", "O", "C", "C", "H", "H", "H", "H", "H", "H", "H", "H", "H", "H", "H", "H", "H", "H"],
 "positions": [[-0.336, -2.197, -4.182], [-0.218, -1.65, -2.863], [-1.148, -1.148, -2.04], [-0.941, -0.645, -0.767], [0.343, -0.628, -0.205], [0.616, -0.107, 1.137], [-0.296, 0.224, 2.06], [0.055, 0.784, 3.39], [-0.627, 2.462, 3.633], [0.267, 3.268, 2.302], [-2.049, 2.405, 3.216], [1.399, -1.118, -0.974], [1.185, -1.622, -2.252], [-0.967, -1.527, -4.764], [0.598, -2.339, -4.72], [-0.843, -3.162, -4.13], [-2.148, -1.142, -2.455], [-1.778, -0.248, -0.211], [1.668, -0.003, 1.39], [-1.355, 0.126, 1.857], [1.132, 0.844, 3.555], [-0.398, 0.215, 4.202], [1.334, 3.245, 2.518], [0.046, 2.766, 1.363], [-0.087, 4.295, 2.278], [2.402, -1.107, -0.564], [2.022, -1.997, -2.827]],
 "displacements": [[0.0, 0.0, 0.0], [-0.127, -0.003, -0.056], [0.0, 0.0, 0.0], [0.0, 0.0, 0.0], [0.0, 0.0, 0.0], [0.0, 0.0, 0.0], [0.0, 0.0, 0.0], [0.0, 0.0, 0.0], [0.0, 0.0, 0.0], [0.0, 0.0, 0.0], [0.0, 0.0, 0.0], [0.0, 0.0, 0.0], [0.0, 0.0, 0.0], [0.0, 0.0, 0.0], [0.0, 0.0, 0.0], [0.0, 0.0, 0.0], [0.0, 0.0, 0.0], [0.0, 0.0, 0.0], [0.0, 0.0, 0.0], [0.0, 0.0, 0.0], [0.0, 0.0, 0.0], [0.0, 0.0, 0.0], [0.0, 0.0, 0.0], [0.0, 0.0, 0.0], [0.0, 0.0, 0.0], [0.0, 0.0, 0.0], [0.0, 0.0, 0.0]],
 "forces": [[-115.9, -50.7, -163.4], [642.9, 16.5, 290.3], [-233.8, 31.3, -26.7], [72.0, 12.4, 58.5], [-76.7, 16.9, 9.6], [-0.4, -0.9, -0.6], [0.5, 1.0, 0.8], [0.4, -0.7, -0.4], [0.3, 2.3, -0.6], [-1.6, -1.9, -1.3], [-0.2, -0.8, 0.3], [7.0, -39.3, -89.9], [-249.7, 12.7, -63.5], [-7.6, -16.1, -34.2], [5.1, 11.3, 25.8], [-3.8, -7.2, -20.4], [-32.4, 16.1, 25.7], [-0.9, -1.8, -4.4], [0.1, 0.4, 0.2], [-0.1, -0.3, 0.2], [-0.2, 0.2, 0.1], [0.1, -0.5, 0.5], [1.0, -0.2, 0.4], [0.3, 0.4, 1.1], [0.0, 0.8, 0.3], [1.4, -1.0, -1.9], [-8.1, -0.9, -6.8]],
 "work": [[0.0], [49.0], [0.0], [0.0], [0.0], [0.0], [0.0], [0.0], [0.0], [0.0], [0.0], [0.0], [0.0], [0.0], [0.0], [0.0], [0.0], [0.0], [0.0], [0.0], [0.0], [0.0], [0.0], [0.0], [0.0], [0.0], [0.0]]}

Sum of the work: 49.0 kJ/mol. Energy above the relaxed shape: 52.6 kJ/mol